## Bond dissociation enthalpies, calculated (gas phase, 298.15 K, machine-learned potential, ±2 kJ/mol)

### COCCCCCCc1ccccc1

| bond | radicals formed | bond dissociation enthalpy (kJ/mol) |
| --- | --- | --- |
| C-H | COCCCCCCc1cc[c]cc1 + [H] (hydrogen atom) | 471 |
| C-H | COCCCCCCc1[c]cccc1 + [H] (hydrogen atom) | 468 |
| C-H | COCCCCCCc1c[c]ccc1 + [H] (hydrogen atom) | 467 |
| C-C | [CH2]CCCCCOC + [c]1ccccc1 (phenyl radical) | 427 |
| C-H | COC[CH]CCCCc1ccccc1 + [H] (hydrogen atom) | 413 |
| C-H | COCCC[CH]CCc1ccccc1 + [H] (hydrogen atom) | 412 |
| C-H | COCC[CH]CCCc1ccccc1 + [H] (hydrogen atom) | 411 |
| C-H | COCCCC[CH]Cc1ccccc1 + [H] (hydrogen atom) | 409 |
| C-H | [CH2]OCCCCCCc1ccccc1 + [H] (hydrogen atom) | 402 |
| C-H | CO[CH]CCCCCc1ccccc1 + [H] (hydrogen atom) | 396 |
| C-C | [CH2]COC + [CH2]CCCc1ccccc1 | 372 |
| C-C | [CH2]CCCOC + [CH2]Cc1ccccc1 | 372 |
| C-C | [CH2]CCOC + [CH2]CCc1ccccc1 | 370 |
| C-H | COCCCCC[CH]c1ccccc1 + [H] (hydrogen atom) | 368 |
| C-C | [CH2]OC + [CH2]CCCCc1ccccc1 | 359 |
| C-O | C[O] (methoxy radical) + [CH2]CCCCCc1ccccc1 | 356 |
| C-O | [CH3] (methyl radical) + [O]CCCCCCc1ccccc1 | 347 |
| C-C | [CH2]CCCCOC + [CH2]c1ccccc1 (benzyl radical) | 320 |

### C#CCOC(=O)C=Cc1ccc(C#N)cc1

| bond | radicals formed | bond dissociation enthalpy (kJ/mol) |
| --- | --- | --- |
| C-H | [C]#CCOC(=O)C=Cc1ccc(C#N)cc1 + [H] (hydrogen atom) | 560 |
| C-C | C#CCOC(=O)C=Cc1cc[c]cc1 + [C]#N | 558 |
| C-C | [C]#C + [CH2]OC(=O)C=Cc1ccc(C#N)cc1 | 505 |
| C-C | [CH]=CC(=O)OCC#C + N#Cc1cc[c]cc1 | 497 |
| C-H | C#CCOC(=O)C=Cc1c[c]c(C#N)cc1 + [H] (hydrogen atom) | 480 |
| C-H | C#CCOC(=O)C=Cc1[c]cc(C#N)cc1 + [H] (hydrogen atom) | 474 |
| C-H | C#CCOC(=O)[C]=Cc1ccc(C#N)cc1 + [H] (hydrogen atom) | 471 |
| C-C | C#CCO[C]=O + [CH]=Cc1ccc(C#N)cc1 | 445 |
| C-H | C#CCOC(=O)C=[C]c1ccc(C#N)cc1 + [H] (hydrogen atom) | 438 |
| C-O | C#CC[O] + N#Cc1ccc(C=C[C]=O)cc1 | 419 |
| C-H | C#C[CH]OC(=O)C=Cc1ccc(C#N)cc1 + [H] (hydrogen atom) | 365 |
| C-O | C#C[CH2] + N#Cc1ccc(C=CC([O])=O)cc1 | 316 |

### CC(=O)C(O)C1CC1Br

| bond | radicals formed | bond dissociation enthalpy (kJ/mol) |
| --- | --- | --- |
| C-H | CC(=O)C(O)C1[CH]C1Br + [H] (hydrogen atom) | 456 |
| O-H | CC(=O)C([O])C1CC1Br + [H] (hydrogen atom) | 451 |
| C-H | CC(=O)C(O)[C]1CC1Br + [H] (hydrogen atom) | 445 |
| C-H | CC(=O)C(O)C1C[C]1Br + [H] (hydrogen atom) | 442 |
| C-H | [CH2]C(=O)C(O)C1CC1Br + [H] (hydrogen atom) | 405 |
| C-C | [CH3] (methyl radical) + O=[C]C(O)C1CC1Br | 371 |
| C-O | CC(=O)[CH]C1CC1Br + [OH] (hydroxyl radical) | 368 |
| C-C | C[C]=O (acetyl radical) + O[CH]C1CC1Br | 338 |
| C-C | CC(=O)[CH]O + BrC1[CH]C1 | 338 |
| C-Br | CC(=O)C(O)C1[CH]C1 + [Br] (bromine atom) | 327 |
| C-H | CC(=O)[C](O)C1CC1Br + [H] (hydrogen atom) | 326 |